Conformers, computed (gas phase, atoms numbered as in the SMILES, hydrogens last, from a machine-learned potential, ±0.4 kJ/mol)

C=C(CO/C=C\c1ccc(C)cc1)C(N)=O

conformer,shape,energy above the lowest (kJ/mol)
1,C1-C2-C3-O4 -124°; C2-C3-O4-C5 65°; C3-O4-C5-C6 -159°; C5-C6-C7-C8 161°; C1-C2-C14-N15 168°,0.00
2,C1-C2-C3-O4 -125°; C2-C3-O4-C5 64°; C3-O4-C5-C6 -156°; C5-C6-C7-C8 -22°; C1-C2-C14-N15 169°,0.01
3,C1-C2-C3-O4 -120°; C2-C3-O4-C5 -178°; C3-O4-C5-C6 159°; C5-C6-C7-C8 21°; C1-C2-C14-N15 169°,2.96
4,C1-C2-C3-O4 -120°; C2-C3-O4-C5 -177°; C3-O4-C5-C6 158°; C5-C6-C7-C8 20°; C1-C2-C14-N15 170°,2.99

C=C(CO/C=C/c1ccc(C)cc1)C1CCC1

conformer,shape,energy above the lowest (kJ/mol)
1,C1-C2-C3-O4 -1°; C2-C3-O4-C5 178°; C3-O4-C5-C6 1°; C5-C6-C7-C8 -160°; C1-C2-C14-C15 -11°,0.00
2,C1-C2-C3-O4 -119°; C2-C3-O4-C5 -178°; C3-O4-C5-C6 0°; C5-C6-C7-C8 164°; C1-C2-C14-C15 113°,0.58
3,C1-C2-C3-O4 -124°; C2-C3-O4-C5 68°; C3-O4-C5-C6 -178°; C5-C6-C7-C8 -21°; C1-C2-C14-C15 7°,2.71
4,C1-C2-C3-O4 -13°; C2-C3-O4-C5 -80°; C3-O4-C5-C6 6°; C5-C6-C7-C8 -155°; C1-C2-C14-C15 -137°,4.25
5,C1-C2-C3-O4 6°; C2-C3-O4-C5 178°; C3-O4-C5-C6 2°; C5-C6-C7-C8 -156°; C1-C2-C14-C15 -96°,5.21

C=C(CO/C=C\c1ccc(C)cc1)C1CCC1

conformer,shape,energy above the lowest (kJ/mol)
1,C1-C2-C3-O4 128°; C2-C3-O4-C5 -71°; C3-O4-C5-C6 166°; C5-C6-C7-C8 10°; C1-C2-C14-C15 -105°,0.00
2,C1-C2-C3-O4 -127°; C2-C3-O4-C5 73°; C3-O4-C5-C6 -162°; C5-C6-C7-C8 -8°; C1-C2-C14-C15 -152°,1.21
3,C1-C2-C3-O4 -127°; C2-C3-O4-C5 -166°; C3-O4-C5-C6 -175°; C5-C6-C7-C8 0°; C1-C2-C14-C15 -13°,3.73
4,C1-C2-C3-O4 -132°; C2-C3-O4-C5 -179°; C3-O4-C5-C6 164°; C5-C6-C7-C8 7°; C1-C2-C14-C15 -17°,3.86
5,C1-C2-C3-O4 -125°; C2-C3-O4-C5 -173°; C3-O4-C5-C6 155°; C5-C6-C7-C8 26°; C1-C2-C14-C15 -157°,8.89